Isomers (computed, gas phase, 298.15 K):

**C4H8BrN (±0.007 eV)**

isomer: ΔH relative to the lowest isomer listed (eV)
- NC[C@@H]1C[C@H]1Br: 0.017
- NC[C@@H]1C[C@@H]1Br: 0.000

**C4H8BrNO2 (±0.016 eV)**

- OCCC/C(Br)=N/O: 0.627
- COCC(=N)OCBr: 0.000
- C[C@@H](CCBr)[N+](=O)[O-]: 1.315

**C11H12O2 (±0.01 eV)**

- C#CC/C=C/C=C\C=C/CC(=O)O: 0.077
- C#CC/C=C/C=C\C=C\CC(=O)O: 0.028
- C#CC/C=C/C=C/C=C\CC(=O)O: 0.043
- C#CC/C=C/C=C/C=C/CC(=O)O: 0.000

**C8H12O2 (±0.009 eV)**

- OC/C=C/[C@@H]1C[C@@H]1[C@@H]1CO1: 0.000
- OC/C=C/[C@@H]1C[C@@H]1[C@H]1CO1: 0.059
- OC/C=C/[C@@H]1C[C@H]1[C@@H]1CO1: 0.037
- OC/C=C\[C@@H]1C[C@@H]1[C@H]1CO1: 0.047